## Isomers (calculated, isolated molecules, 298.15 K, from a machine-learned potential, ±1.2 kJ/mol)

### C15H29ClN4OSSi2

isomer: ΔH relative to the lowest isomer listed (kJ/mol)
CC(C)[C@H]([Si](C)(C)C)[Si@](C)([C@@H](Cl)C(=O)c1nc(CN)ns1)N1CC1: 0
CC(C)[C@H]([Si](C)(C)C)[Si@](C)([C@H](Cl)C(=O)c1nc(CN)ns1)N1CC1: 11
CC(C)[C@H]([Si](C)(C)C)[Si@@](C)([C@@H](Cl)C(=O)c1nc(CN)ns1)N1CC1: 19
CC(C)[C@H]([Si](C)(C)C)[Si@@](C)([C@H](Cl)C(=O)c1nc(CN)ns1)N1CC1: 25

### C8H13NO2

C=CC[C@H]1C(=O)N[C@@H]1COC: 0
C=CC[C@H]1C(=O)N[C@H]1COC: 6